## Reaction enthalpies from bond strengths, computed (isolated molecules, 298.15 K, bond dissociation enthalpies in kcal/mol, machine-learned potential, ±0.5 kcal/mol)

COc1ccc(C2COOC2)cc1 + hydrogen peroxide, OO -> OC1COOC1 + COc1ccc(O)cc1; broken C-C in COc1ccc(C2COOC2)cc1 103.7, O-O in hydrogen peroxide, OO 50.1; formed C-O in OC1COOC1 95.3, C-O in COc1ccc(O)cc1 110.8; ΔH 153.8 - 206.1 = -52.3 kcal/mol

C=CCC(=O)CCO + water, O -> C=C(O)CC(=O)CCO + hydrogen, [H][H]; broken C-H in C=CCC(=O)CCO 108.6, O-H in water, O 118.6; formed C-O in C=C(O)CC(=O)CCO 110.1, H-H in hydrogen, [H][H] 104.1; ΔH 227.2 - 214.2 = 13.0 kcal/mol

FC(Cl)c1ccco1 + chlorine, ClCl -> FC(Cl)Cl + 2-chlorofuran, Clc1ccco1; broken C-C in FC(Cl)c1ccco1 109.0, Cl-Cl in chlorine, ClCl 57.8; formed C-Cl in FC(Cl)Cl 80.5, C-Cl in 2-chlorofuran, Clc1ccco1 101.1; ΔH 166.8 - 181.6 = -14.8 kcal/mol